Geometry (computed, gas phase, Å, at the energy minimum)

30
C12H13N3OS
O -2.168 0.255 -2.040
C 2.188 -1.375 -2.338
N 1.094 -1.867 -1.659
C -3.162 -0.794 -0.126
H 0.713 2.322 -2.425
C 0.079 -0.524 2.996
H 2.520 -0.041 0.686
C 0.508 1.693 -1.561
C -2.021 -0.405 -1.031
C 1.644 0.152 1.291
H -2.848 -0.881 0.913
N 0.927 0.345 -1.841
C -0.631 0.660 2.817
C 0.372 -0.811 -1.380
C -0.212 1.586 1.869
H 1.772 -1.693 2.375
H -1.508 0.863 3.415
H 2.740 0.710 -2.928
S 1.411 2.459 -0.175
C 2.103 -0.019 -2.463
H 2.957 -2.028 -2.708
H -0.248 -1.243 3.735
H -0.559 1.697 -1.372
C 1.217 -0.776 2.236
C 0.922 1.329 1.098
H -3.553 -1.757 -0.454
H -3.948 -0.053 -0.217
N -0.794 -0.854 -0.615
H -0.751 -1.458 0.189
H -0.761 2.505 1.715

Structure: CC(=O)Nc1nccn1CSc1ccccc1

29
C11H16ClN
C 3.456 -1.226 0.023
C -0.123 1.104 -1.457
C -0.653 1.446 -0.072
H 0.507 -0.556 -2.666
H 4.514 -1.110 -0.159
H -0.864 2.528 -0.019
H -3.842 0.449 -0.176
C -2.975 1.012 -0.517
H -1.288 0.604 2.320
H -2.791 0.750 -1.556
H 0.804 1.663 -1.605
H -0.816 1.448 -2.227
H -2.363 1.959 1.917
N -1.829 0.673 0.306
H -0.321 -1.656 0.706
C -2.137 0.902 1.706
C 3.018 -1.839 1.189
H -3.218 2.086 -0.468
H -0.793 -0.938 -1.541
C 1.148 -0.927 -0.667
C 0.144 -0.392 -1.650
C 1.664 -2.005 1.444
H -3.000 0.304 1.994
H 1.344 -2.487 2.356
Cl 4.180 -2.408 2.342
C 2.516 -0.774 -0.895
C 0.738 -1.546 0.513
H 2.856 -0.300 -1.807
H 0.123 1.235 0.666

Structure: CN(C)CCCc1ccc(Cl)cc1

28
C13H11N3S
C -1.724 -0.977 -1.450
H -0.517 -4.039 2.913
H 1.053 -2.051 -1.331
C 0.720 -2.483 -0.397
C -0.430 2.355 -1.360
N -1.594 -2.198 -1.114
S -0.197 3.789 -2.339
H -0.313 4.466 0.721
H 2.694 -2.828 0.352
C 1.197 -3.472 1.751
C -1.091 -3.183 1.037
H -2.411 -0.758 -2.264
N -0.991 1.249 -1.802
N -0.092 1.539 0.851
C 0.503 3.893 0.275
C 0.908 4.504 -1.068
C -0.614 0.386 0.399
C -1.064 0.238 -0.910
H 0.801 5.584 -1.090
C -0.168 -3.602 1.988
C -0.648 -2.597 -0.147
H 1.330 3.875 0.983
H -2.153 -3.295 1.205
C 0.007 2.515 -0.031
H 1.912 -3.806 2.490
H 1.932 4.241 -1.325
H -0.686 -0.423 1.110
C 1.635 -2.921 0.551

Structure: C(=N/c1ccccc1)/c1cnc2c(n1)SCC2

36
C11H17N3O4S
C 2.645 0.043 -1.437
C -2.391 -1.271 -2.798
C 0.305 0.155 2.616
H 2.892 2.135 -0.922
N -2.460 -1.709 -1.498
H 1.455 1.783 -1.877
H -1.137 1.286 1.520
C 0.144 0.304 0.107
H -0.532 0.620 -0.698
C 1.523 -0.981 -1.554
S -3.145 -0.460 0.859
C 1.430 1.173 2.523
C 1.249 1.364 0.196
N -1.697 -0.686 1.514
H 1.926 -1.963 -1.805
H 2.171 1.007 3.301
O -3.081 0.404 -1.696
H 0.851 -0.693 -2.370
O 2.115 1.086 1.288
H -1.419 -1.658 1.526
H 1.023 2.186 2.644
H -2.072 -1.889 -3.619
C 2.089 1.413 -1.067
H -0.251 0.292 3.544
H 3.349 -0.279 -0.667
H 3.199 0.112 -2.374
H 0.727 -0.852 2.624
C -0.633 0.323 1.429
N -2.744 -0.031 -2.984
H 0.783 2.346 0.365
C 0.728 -1.061 -0.254
H -0.073 -1.796 -0.355
C -2.886 -0.644 -0.899
O -3.516 0.896 1.044
H 1.393 -1.399 0.543
O -3.961 -1.557 1.234

Structure: O=S(=O)(N[C@H]1CCO[C@H]2CCCC[C@@H]12)c1ncno1